Bond dissociation enthalpy by substituent, calculated (isolated molecules, 298.15 K, from a machine-learned potential, ±0.5 kcal/mol):

substituent      molecule                 product                      bond dissociation enthalpy (kcal/mol)
dihydroxyboryl   O=C(O)C(Cl)CB(O)O        O=[C]O + OB(O)C[CH]Cl        86.0
trifluoromethyl  O=C(O)C(Cl)CC(F)(F)F     O=[C]O + FC(F)(F)C[CH]Cl     84.7
dimethylamino    CN(C)CC(Cl)C(=O)O        CN(C)C[CH]Cl + O=[C]O        87.9
H                CC(Cl)C(=O)O             C[CH]Cl + O=[C]O             86.1
carbamoyl        NC(=O)CC(Cl)C(=O)O       NC(=O)C[CH]Cl + O=[C]O       87.5
trimethylsilyl   C[Si](C)(C)CC(Cl)C(=O)O  C[Si](C)(C)C[CH]Cl + O=[C]O  84.8
formyl           O=CCC(Cl)C(=O)O          O=CC[CH]Cl + O=[C]O          87.5
cyanomethyl      N#CCCC(Cl)C(=O)O         N#CCC[CH]Cl + O=[C]O         86.3